Deprotonation enthalpy by substituent (computed, isolated molecules, 298.15 K, from a machine-learned potential, ±0.5 kcal/mol)

substituent  molecule                product                    deprotonation enthalpy (kcal/mol)
carbamoyl    NC(=O)C(N)C(=O)NCC=O    NC(=O)C(N)C(=O)[N-]CC=O    340.3
methylthio   CSC(N)C(=O)NCC=O        CSC(N)C(=O)[N-]CC=O        346.3
phenyl       NC(C(=O)NCC=O)c1ccccc1  NC(C(=O)[N-]CC=O)c1ccccc1  345.5
cyclopropyl  NC(C(=O)NCC=O)C1CC1     NC(C(=O)[N-]CC=O)C1CC1     348.8
acetoxy      CC(=O)OC(N)C(=O)NCC=O   CC(=O)OC(N)C(=O)[N-]CC=O   346.4